Conformers, computed (isolated molecules, atoms numbered as in the SMILES, hydrogens last, from a machine-learned potential, ±0.1 kcal/mol)

N#C[C@@H]([C@@H]1NCNC[C@H]1CCO)[C@@H](O)NN:

conformer: shape | relative energy (kcal/mol)
- 1: C2-C3-C4-N5 65°; C8-C9-C10-C11 -77°; C9-C10-C11-O12 -178°; C10-C11-O12-H30 -67°; C2-C3-C13-O14 -60°; hydrogen bond O14-H···N5 1.90 Å | 0.00
- 2: C2-C3-C4-N5 64°; C8-C9-C10-C11 82°; C9-C10-C11-O12 -58°; C10-C11-O12-H30 -176°; C2-C3-C13-O14 -178°; hydrogen bond N15-H···N5 2.15 Å | 1.22
- 3: C2-C3-C4-N5 57°; C8-C9-C10-C11 -80°; C9-C10-C11-O12 -70°; C10-C11-O12-H30 69°; C2-C3-C13-O14 53° | 1.74
- 4: C2-C3-C4-N5 -143°; C8-C9-C10-C11 -93°; C9-C10-C11-O12 -67°; C10-C11-O12-H30 51°; C2-C3-C13-O14 71°; C3 on C4 equatorial; C10 on C9 equatorial | 1.94
- 5: C2-C3-C4-N5 73°; C8-C9-C10-C11 65°; C9-C10-C11-O12 73°; C10-C11-O12-H30 177°; C2-C3-C13-O14 60°; C3 on C4 equatorial; C10 on C9 equatorial | 2.89

N#C[C@@H]([C@H]1NCNC[C@@H]1CCO)[C@H](O)NN:

- 1: C2-C3-C4-N5 177°; C8-C9-C10-C11 156°; C9-C10-C11-O12 174°; C10-C11-O12-H30 178°; C2-C3-C13-O14 175°; C3 on C4 axial; C10 on C9 axial; hydrogen bond O14-H···N5 1.85 Å | 0.00
- 2: C2-C3-C4-N5 -73°; C8-C9-C10-C11 146°; C9-C10-C11-O12 64°; C10-C11-O12-H30 71°; C2-C3-C13-O14 179°; C3 on C4 axial; C10 on C9 axial; hydrogen bond O14-H···O12 1.89 Å | 2.38
- 3: C2-C3-C4-N5 53°; C8-C9-C10-C11 -67°; C9-C10-C11-O12 -177°; C10-C11-O12-H30 -177°; C2-C3-C13-O14 60°; C3 on C4 equatorial; C10 on C9 equatorial | 2.60
- 4: C2-C3-C4-N5 72°; C8-C9-C10-C11 -79°; C9-C10-C11-O12 62°; C10-C11-O12-H30 177°; C2-C3-C13-O14 168°; C3 on C4 equatorial; C10 on C9 equatorial | 3.45
- 5: C2-C3-C4-N5 -106°; C8-C9-C10-C11 -95°; C9-C10-C11-O12 58°; C10-C11-O12-H30 -77°; C2-C3-C13-O14 63°; C3 on C4 axial; C10 on C9 axial; hydrogen bond O12-H···N5 1.94 Å | 3.46

O=C(/C=C\CCO)Cc1ccccc1:

- 1: O1-C2-C3-C4 -27°; C3-C4-C5-C6 96°; C4-C5-C6-O7 -61°; C5-C6-O7-H21 -28°; O1-C2-C8-C9 -110°; hydrogen bond O7-H···O1 1.94 Å | 0.00
- 2: O1-C2-C3-C4 -28°; C3-C4-C5-C6 97°; C4-C5-C6-O7 -59°; C5-C6-O7-H21 -29°; O1-C2-C8-C9 48°; hydrogen bond O7-H···O1 1.94 Å | 1.48
- 3: O1-C2-C3-C4 30°; C3-C4-C5-C6 109°; C4-C5-C6-O7 -68°; C5-C6-O7-H21 57°; O1-C2-C8-C9 -121° | 1.52
- 4: O1-C2-C3-C4 -12°; C3-C4-C5-C6 85°; C4-C5-C6-O7 180°; C5-C6-O7-H21 69°; O1-C2-C8-C9 118° | 2.17
- 5: O1-C2-C3-C4 -18°; C3-C4-C5-C6 92°; C4-C5-C6-O7 62°; C5-C6-O7-H21 -175°; O1-C2-C8-C9 -109° | 2.28

Cc1cc(-c2cccs2)no1:

conformer: shape; relative energy (kcal/mol)
- 1: C3-C4-C5-C6 1°; 0.00
- 2: C3-C4-C5-C6 -180°; 0.42

O=C(c1nnn[nH]1)N(C#CCCOC(F)(F)F)c1nnon1:

conformer: shape | relative energy (kcal/mol)
- 1: O1-C2-C3-N4 -167°; O1-C2-N8-C9 -167°; C10-C11-C12-O13 67°; C11-C12-O13-C14 -162°; C12-O13-C14-F15 -56° | 0.00
- 2: O1-C2-C3-N4 164°; O1-C2-N8-C9 165°; C10-C11-C12-O13 -69°; C11-C12-O13-C14 158°; C12-O13-C14-F15 54° | 0.01
- 3: O1-C2-C3-N4 160°; O1-C2-N8-C9 165°; C10-C11-C12-O13 -69°; C11-C12-O13-C14 152°; C12-O13-C14-F15 53° | 0.34
- 4: O1-C2-C3-N4 -177°; O1-C2-N8-C9 -177°; C10-C11-C12-O13 -176°; C11-C12-O13-C14 -103°; C12-O13-C14-F15 -64° | 1.01
- 5: O1-C2-C3-N4 -177°; O1-C2-N8-C9 -178°; C10-C11-C12-O13 -179°; C11-C12-O13-C14 -179°; C12-O13-C14-F15 61° | 1.12